**Tautomeric equilibria (computed, isolated molecules, 298.15 K, ±0.018 eV)**

tautomer A: tautomer B, ΔH (A to B) (eV), ΔG (A to B) (eV), B at equilibrium (%)
C=CC(N)C(=O)NCO: C=CC(N)C(O)=NCO, 0.691, 0.681, <1
C=CC(N)C(=O)NCO: C=CC(N)=C(O)NCO, 0.679, 0.686, <1
C=CC(N)C(=O)NCO: C=CC(=N)C(O)NCO, 0.881, 0.872, <1
NCC(=O)OC[N+](=O)[O-]: NC=C(O)OC[N+](=O)[O-], 1.019, 1.047, <1
NCC(=O)OC[N+](=O)[O-]: N=CC(O)OC[N+](=O)[O-], 0.818, 0.847, <1
NCC(=O)OC[N+](=O)[O-]: NCC(=O)OC=[N+]([O-])O, 0.729, 0.703, <1
NCC(=O)OC[N+](=O)[O-]: NC=C(O)OC=[N+]([O-])O, 1.614, 1.637, <1